Conformers (calculated, gas phase, atoms numbered as in the SMILES, hydrogens last, from a machine-learned potential, ±0.4 kJ/mol):

FC(F)(F)O[C@@H]1CCS[C@H]2C[C@@H]2C1

conformer  shape                                 ΔE (kJ/mol)
1          F1-C2-O5-C6 59°; C2-O5-C6-C7 -107°    0.0
2          F1-C2-O5-C6 42°; C2-O5-C6-C7 -169°    4.1
3          F1-C2-O5-C6 -156°; C2-O5-C6-C7 -70°   6.5
4          F1-C2-O5-C6 -178°; C2-O5-C6-C7 -133°  8.3
5          F1-C2-O5-C6 -64°; C2-O5-C6-C7 -94°    8.8

FC(F)(F)O[C@@H]1CCS[C@@H]2CNC[C@@H]12

conformer  shape                                                                                                   ΔE (kJ/mol)
1          F1-C2-O5-C6 177°; C2-O5-C6-C7 -108°; O5 on C6 equatorial; C11 on C10 equatorial; C13 on C14 equatorial  0.0
2          F1-C2-O5-C6 -161°; C2-O5-C6-C7 -68°; O5 on C6 equatorial; C11 on C10 equatorial; C13 on C14 equatorial  4.1
3          F1-C2-O5-C6 -75°; C2-O5-C6-C7 47°; O5 on C6 equatorial; C11 on C10 equatorial; C13 on C14 equatorial    11.9
4          F1-C2-O5-C6 47°; C2-O5-C6-C7 47°; O5 on C6 equatorial; C11 on C10 equatorial; C13 on C14 equatorial     12.6

FC(F)(F)O[C@@H]1CCS[C@@H]2CNC[C@H]12

conformer  shape                                                                                              ΔE (kJ/mol)
1          F1-C2-O5-C6 -61°; C2-O5-C6-C7 -116°; O5 on C6 equatorial; C11 on C10 equatorial; C13 on C14 axial  0.0
2          F1-C2-O5-C6 -43°; C2-O5-C6-C7 -69°; O5 on C6 equatorial; C11 on C10 equatorial; C13 on C14 axial   4.2
3          F1-C2-O5-C6 60°; C2-O5-C6-C7 -116°; O5 on C6 equatorial; C11 on C10 equatorial; C13 on C14 axial   6.1
4          F1-C2-O5-C6 -42°; C2-O5-C6-C7 -71°; O5 on C6 axial; C11 on C10 axial; C13 on C14 equatorial        9.0
5          F1-C2-O5-C6 -43°; C2-O5-C6-C7 -70°; O5 on C6 equatorial; C11 on C10 equatorial; C13 on C14 axial   10.3

FC(F)(F)O[C@@H]1CCS[C@H]2CNC[C@@H]21

conformer  shape                                                                                           ΔE (kJ/mol)
1          F1-C2-O5-C6 -60°; C2-O5-C6-C7 -123°                                                             0.0
2          F1-C2-O5-C6 65°; C2-O5-C6-C7 24°; O5 on C6 axial; C11 on C10 equatorial; C13 on C14 equatorial  11.5
3          F1-C2-O5-C6 -74°; C2-O5-C6-C7 42°                                                               14.5
4          F1-C2-O5-C6 166°; C2-O5-C6-C7 41°                                                               18.6